Electron affinities of radicals, computed (isolated molecules, 298.15 K, ±0.02 eV):

{"radical": "CN(C)CCCCC[O]", "anion": "CN(C)CCCCC[O-]", "electron_affinity_ev": 1.892}
{"radical": "[CH2]C(=O)NCNC(=O)NCS", "anion": "[CH2-]C(=O)NCNC(=O)NCS", "electron_affinity_ev": 2.310}
{"radical": "CC(=O)[N]CNC(=O)NCS", "anion": "CC(=O)[N-]CNC(=O)NCS", "electron_affinity_ev": 3.248}
{"radical": "CC(=O)NC[N]C(=O)NCS", "anion": "CC(=O)NC[N-]C(=O)NCS", "electron_affinity_ev": 3.203}
{"radical": "CC(=O)NCNC(=O)[N]CS", "anion": "CC(=O)NCNC(=O)[N-]CS", "electron_affinity_ev": 3.114}
{"radical": "CC(=O)NCNC(=O)NC[S]", "anion": "CC(=O)NCNC(=O)NC[S-]", "electron_affinity_ev": 2.662}
{"radical": "[O]Nc1cnn[nH]1", "anion": "[O-]Nc1cnn[nH]1", "electron_affinity_ev": 1.622}
{"radical": "O[N]c1cnn[nH]1", "anion": "O[N-]c1cnn[nH]1", "electron_affinity_ev": 1.706}
{"radical": "ONC1=CN=N[N]1", "anion": "ONc1cnn[n-]1", "electron_affinity_ev": 3.135}
{"radical": "CC(C)N1CCC(C[O])C1", "anion": "CC(C)N1CCC(C[O-])C1", "electron_affinity_ev": 1.935}
{"radical": "[CH2]C(=O)ON=CC1CCC1", "anion": "[CH2-]C(=O)ON=CC1CCC1", "electron_affinity_ev": 1.912}